Computed effects of one substituent (gas phase, 298.15 K, from a machine-learned potential, ±2 kJ/mol)

Bond dissociation enthalpy

substituent	molecule	product	bond dissociation enthalpy (kJ/mol)
aminomethyl	NCC(=O)Cc1ccc(Cl)cc1	NC[C]=O + [CH2]c1ccc(Cl)cc1	296
fluoro	O=C(F)Cc1ccc(Cl)cc1	O=[C]F + [CH2]c1ccc(Cl)cc1	344
methylthio	CSC(=O)Cc1ccc(Cl)cc1	CS[C]=O + [CH2]c1ccc(Cl)cc1	293
dimethylphosphino	CP(C)C(=O)Cc1ccc(Cl)cc1	CP(C)[C]=O + [CH2]c1ccc(Cl)cc1	270
hydroxy	O=C(O)Cc1ccc(Cl)cc1	O=[C]O + [CH2]c1ccc(Cl)cc1	331

Deprotonation enthalpy

substituent	molecule	product	deprotonation enthalpy (kJ/mol)
acetoxy	CC(=O)OCNC(=O)C(N)C(C)C	CC(=O)OCNC(=O)[C-](N)C(C)C	1545
dimethylamino	CC(C)C(N)C(=O)NCN(C)C	CC(C)[C-](N)C(=O)NCN(C)C	1573
carbamoyl	CC(C)C(N)C(=O)NCC(N)=O	CC(C)[C-](N)C(=O)NCC(N)=O	1526
benzyl	CC(C)C(N)C(=O)NCCc1ccccc1	CC(C)[C-](N)C(=O)NCCc1ccccc1	1557
tert-butyl	CC(C)C(N)C(=O)NCC(C)(C)C	CC(C)[C-](N)C(=O)NCC(C)(C)C	1575

substituent	molecule	product	deprotonation enthalpy (kJ/mol)
carbamoyl	CCC(O)C(N)=O	CCC([O-])C(N)=O	1503
hydroxymethyl	CCC(O)CO	CCC([O-])CO	1515
ethynyl	C#CC(O)CC	C#CC([O-])CC	1541
vinyl	C=CC(O)CC	C=CC([O-])CC	1553
cyanomethyl	CCC(O)CC#N	CCC([O-])CC#N	1506